**Electron affinities of radicals, computed (isolated molecules, 298.15 K, machine-learned potential, ±0.5 kcal/mol)**

radical: anion, electron affinity (kcal/mol)
[C]#CC(C=C)C=O: [C-]#CC(C=C)C=O, 79.3
C#C[C](C=C)C=O: C#C[C-](C=C)C=O, 51.7
CC1[N]C(=O)C1Cl: CC1[N-]C(=O)C1Cl, 74.4
CC1NC(=O)[C]1Cl: CC1NC(=O)[C-]1Cl, 45.4
O=C[CH]CC(=O)CO: O=C[CH-]CC(=O)CO, 58.5
O=CC[CH]C(=O)CO: O=CC[CH-]C(=O)CO, 58.7
O=CCCC(=O)[CH]O: O=CCCC(=O)[CH-]O, 39.5
[O]CC(=O)CCC=O: O=CCCC(=O)C[O-], 57.4
C=CCC(C)CC[O]: C=CCC(C)CC[O-], 45.9
[O]CN1CCC(Br)C1: [O-]CN1CCC(Br)C1, 58.4
[NH]C(O)CC1CO1: [NH-]C(O)CC1CO1, 36.5
NC([O])CC1CO1: NC([O-])CC1CO1, 55.2
[C]#Cc1ccc(N)nn1: [C-]#Cc1ccc(N)nn1, 77.1
C#Cc1ccc([NH])nn1: C#Cc1ccc([NH-])nn1, 60.4